## Deprotonation enthalpies of CC(=O)c1ncc(C(F)(F)F)nn1 (computed, gas phase, 298.15 K, ±2 kJ/mol)

{"ion_formed": "[CH2-]C(=O)c1ncc(C(F)(F)F)nn1", "atom": "C", "deprotonation_enthalpy_kj_per_mol": 1462.3}